Electron affinities of radicals (calculated, isolated molecules, 298.15 K, machine-learned potential, ±0.6 kcal/mol)

radical	anion	electron affinity (kcal/mol)
[CH2]C(=O)NC1CCN(c2ccccc2)C1	[CH2-]C(=O)NC1CCN(c2ccccc2)C1	41.7
CC(=O)[N]C1CCN(c2ccccc2)C1	CC(=O)[N-]C1CCN(c2ccccc2)C1	70.8